**Calculated geometry (isolated molecules, Å, at the energy minimum)**

50
C18H26N2O3S
H 0.269 2.991 3.467
C -1.055 -3.558 1.373
C -0.142 -2.885 0.568
C 1.247 2.938 0.087
H 0.025 -0.513 -1.836
H 1.783 -4.024 -3.039
H -4.565 -0.099 -1.737
H -0.699 -4.197 2.168
H 0.876 5.177 1.420
H 0.677 -4.189 -1.667
H -0.306 3.892 -1.108
C -1.943 -1.913 -0.668
C 0.324 3.068 1.315
O -2.181 0.511 -1.558
H 2.289 -3.478 -1.443
C 1.193 1.180 2.760
H 2.905 1.129 1.422
H 1.862 3.228 2.770
O -2.003 -1.350 -3.196
H 0.918 -3.005 0.747
C -2.865 -2.579 0.132
C 1.990 0.561 1.606
C 0.480 -1.384 -1.369
H 0.239 0.649 2.839
C 0.922 2.680 2.647
H 0.246 -2.262 -3.152
H -3.920 -2.446 -0.047
H 2.320 -0.433 1.911
H -4.452 -1.403 -2.803
C 1.183 0.415 0.309
H 2.202 1.538 -1.245
H -3.133 -3.927 1.776
H 2.255 3.217 0.407
N -4.118 -0.977 -1.952
C 1.582 -0.821 -0.475
S -2.488 -0.829 -1.954
H 0.445 1.574 -1.359
C 0.125 4.552 0.934
H 1.726 0.991 3.694
O 2.686 -1.312 -0.409
N 0.977 -2.209 -2.455
C -2.417 -3.408 1.155
H 0.126 0.303 0.571
C 0.555 4.184 -0.506
H -0.607 2.522 1.130
H -0.858 4.992 1.082
C -0.560 -2.054 -0.471
C 1.283 1.618 -0.659
C 1.443 -3.549 -2.121
H 1.160 4.897 -1.062

Structure: CN[C@H](C(=O)[C@H]1CCC[C@H]2CC[C@@H]2C1)c1ccccc1S(N)(=O)=O